Deprotonation enthalpies (calculated, gas phase, 298.15 K, machine-learned potential, ±0.5 kcal/mol)

**NC(=O)CC(=O)C(O)CO**

ion formed              atom  deprotonation enthalpy (kcal/mol)
NC(=O)[CH-]C(=O)C(O)CO  C     330.2
[NH-]C(=O)CC(=O)C(O)CO  N     340.2
NC(=O)CC(=O)[C-](O)CO   C     342.3
NC(=O)CC(=O)C([O-])CO   O     353.5

**NC(=O)CC(=O)CO**

ion formed          atom  deprotonation enthalpy (kcal/mol)
NC(=O)[CH-]C(=O)CO  C     332.8
[NH-]C(=O)CC(=O)CO  N     342.8
NC(=O)CC(=O)[CH-]O  C     345.4
NC(=O)CC(=O)C[O-]   O     359.7

**NCCC(=O)C(O)CCl**

ion formed           atom  deprotonation enthalpy (kcal/mol)
NC[CH-]C(=O)C(O)CCl  C     347.5
NCCC(=O)C([O-])CCl   O     360.1